# Bonds broken and formed, calculated (isolated molecules, 298.15 K, bond dissociation enthalpies in kcal/mol, machine-learned potential, ±0.5 kcal/mol)

O=C(O)C(=O)CBr + chlorine, ClCl → O=C(O)C(=O)Cl + ClCBr: ΔH -19.4 kcal/mol
  broken: C-C in O=C(O)C(=O)CBr 83.1, Cl-Cl in chlorine, ClCl 57.8
  formed: C-Cl in O=C(O)C(=O)Cl 80.8, C-Cl in ClCBr 79.5